## Bonds broken and formed, computed (gas phase, 298.15 K, bond dissociation enthalpies in kJ/mol, ±2 kJ/mol)

COCSCCc1ccccc1 + ClCl (chlorine) → COCSCCl + ClCc1ccccc1 (chloromethylbenzene)
Broken: C-C in COCSCCc1ccccc1 299, Cl-Cl in ClCl (chlorine) 242
Formed: C-Cl in COCSCCl 322, C-Cl in ClCc1ccccc1 (chloromethylbenzene) 300
ΔH = 541 - 622 = -81 kJ/mol